**Computed proton affinities of NCN1C=CC=CC1 (gas phase, 298.15 K, ±0.5 kcal/mol)**

ion formed	atom	proton affinity (kcal/mol)
NC[NH+]1C=CC=CC1	N	223.7
[NH3+]CN1C=CC=CC1	N	219.6